**Tautomers, computed (gas phase, 298.15 K, ±2 kJ/mol)**

tautomer A	tautomer B	ΔH (A to B) (kJ/mol)	ΔG (A to B) (kJ/mol)
CCC(O)C(=O)OCCc1ccccc1	CCC(=O)C(O)OCCc1ccccc1	57.9	55.0
CCC(O)C(=O)OCCc1ccccc1	CC=C(O)C(O)OCCc1ccccc1	103.2	100.8
CCC(O)C(=O)OCCc1ccccc1	CCC(O)=C(O)OCCc1ccccc1	112.6	110.6
CCC(O)C(=O)OCF	CC=C(O)C(O)OCF	87.2	85.8
CCC(O)C(=O)OCF	CCC(=O)C(O)OCF	41.0	39.6
CCC(O)C(=O)OCF	CCC(O)=C(O)OCF	100.0	99.5
CCC(O)C(=O)OCN(C)C	CC=C(O)C(O)OCN(C)C	96.9	98.3
CCC(O)C(=O)OCN(C)C	CCC(O)=C(O)OCN(C)C	105.9	106.8
CCC(O)C(=O)OCN(C)C	CCC(=O)C(O)OCN(C)C	58.9	56.0
CCC(O)C(=O)OCNC(C)=O	CCC(=O)C(O)OCN=C(C)O	113.1	114.4
CCC(O)C(=O)OCNC(C)=O	CCC(O)=C(O)OCNC(C)=O	110.9	111.3
CCC(O)C(=O)OCNC(C)=O	CC=C(O)C(O)OCN=C(C)O	157.6	159.3
CCC(O)C(=O)OCNC(C)=O	C=C(O)NCOC(O)C(O)=CC	209.6	211.6
CCC(O)C(=O)OCOC	CCC(O)=C(O)OCOC	107.1	106.5
CCC(O)C(=O)OCOC	CCC(=O)C(O)OCOC	47.4	45.0
CCC(O)C(=O)OCOC	CC=C(O)C(O)OCOC	91.3	91.2
CCC(O)C(=O)OCOC(C)=O	C=C(O)OCOC(O)C(=O)CC	158.4	160.4
CCC(O)C(=O)OCOC(C)=O	C=C(O)OCOC(O)C(O)=CC	198.9	198.8
CCC(O)C(=O)OCOC(C)=O	C=C(O)OCOC(=O)C(O)CC	108.4	113.6
CCC(O)C(=O)OCOC(C)=O	CC=C(O)C(O)OCOC(C)=O	79.8	85.5
CCC(O)C(=O)OCS	CCC(O)=C(O)OCS	114.7	111.7
CCC(O)C(=O)OCS	CC=C(O)C(O)OCS	103.3	98.5
CCC(O)C(=O)OCS	CCC(=O)C(O)OCS	58.6	58.4
CCC(O)C(=O)OCS(C)(=O)=O	CCC(=O)C(O)OCS(C)(=O)=O	45.8	43.9
CCC(O)C(=O)OCS(C)(=O)=O	CCC(O)=C(O)OCS(C)(=O)=O	102.0	102.2
CCC(O)C(=O)OCS(C)(=O)=O	CC=C(O)C(O)OCS(C)(=O)=O	89.0	89.7